## Computed conformers (gas phase, atoms numbered as in the SMILES, hydrogens last, ±0.1 kcal/mol)

### COc1ccc(Oc2ccsc2)s1

conformer,shape,relative energy (kcal/mol)
1,C1-O2-C3-C4 1°; C5-C6-O7-C8 103°; C6-O7-C8-C9 173°,0.00
2,C1-O2-C3-C4 -178°; C5-C6-O7-C8 101°; C6-O7-C8-C9 177°,0.94
3,C1-O2-C3-C4 0°; C5-C6-O7-C8 -114°; C6-O7-C8-C9 21°,0.97
4,C1-O2-C3-C4 0°; C5-C6-O7-C8 30°; C6-O7-C8-C9 52°,1.57

### COc1ccc(P(C)C)cc1B(O)O/C=N/O

conformer,shape,relative energy (kcal/mol)
1,C1-O2-C3-C4 -1°; C5-C6-P7-C8 49°; C10-C11-B12-O13 179°; C11-B12-O13-H30 0°; C11-B12-O14-C15 179°,0.00
2,C1-O2-C3-C4 -2°; C5-C6-P7-C8 144°; C10-C11-B12-O13 180°; C11-B12-O13-H30 0°; C11-B12-O14-C15 180°,0.25
3,C1-O2-C3-C4 8°; C5-C6-P7-C8 131°; C10-C11-B12-O13 41°; C11-B12-O13-H30 -176°; C11-B12-O14-C15 8°,4.32
4,C1-O2-C3-C4 7°; C5-C6-P7-C8 1°; C10-C11-B12-O13 43°; C11-B12-O13-H30 6°; C11-B12-O14-C15 13°,6.05
5,C1-O2-C3-C4 7°; C5-C6-P7-C8 52°; C10-C11-B12-O13 48°; C11-B12-O13-H30 6°; C11-B12-O14-C15 6°,6.14

### COc1ccc(S(=O)(=O)N[C@@H]2S[C@@H]2CC(=O)c2ccccc2)nn1

conformer,shape,relative energy (kcal/mol)
1,C1-O2-C3-C4 -180°; C5-C6-S7-O8 98°; C6-S7-N10-C11 65°; S7-N10-C11-S12 168°; S12-C13-C14-C15 81°,0.00
2,C1-O2-C3-C4 180°; C5-C6-S7-O8 123°; C6-S7-N10-C11 38°; S7-N10-C11-S12 155°; S12-C13-C14-C15 -176°,0.02
3,C1-O2-C3-C4 -180°; C5-C6-S7-O8 101°; C6-S7-N10-C11 -78°; S7-N10-C11-S12 -158°; S12-C13-C14-C15 -12°; hydrogen bond N10-H···O16 1.92 Å,0.12
4,C1-O2-C3-C4 -180°; C5-C6-S7-O8 -98°; C6-S7-N10-C11 -58°; S7-N10-C11-S12 -75°; S12-C13-C14-C15 -149°,0.38
5,C1-O2-C3-C4 180°; C5-C6-S7-O8 49°; C6-S7-N10-C11 75°; S7-N10-C11-S12 164°; S12-C13-C14-C15 82°,0.66

### COc1ccc(S(=O)(=O)N[C@@H]2S[C@H]2CC(=O)c2ccccc2)nn1

conformer,shape,relative energy (kcal/mol)
1,C1-O2-C3-C4 178°; C5-C6-S7-O8 -36°; C6-S7-N10-C11 55°; S7-N10-C11-S12 142°; S12-C13-C14-C15 149°,0.00
2,C1-O2-C3-C4 175°; C5-C6-S7-O8 139°; C6-S7-N10-C11 -64°; S7-N10-C11-S12 168°; S12-C13-C14-C15 -114°,0.73
3,C1-O2-C3-C4 179°; C5-C6-S7-O8 -10°; C6-S7-N10-C11 72°; S7-N10-C11-S12 -80°; S12-C13-C14-C15 164°,1.01
4,C1-O2-C3-C4 180°; C5-C6-S7-O8 113°; C6-S7-N10-C11 -75°; S7-N10-C11-S12 -90°; S12-C13-C14-C15 155°,3.16
5,C1-O2-C3-C4 180°; C5-C6-S7-O8 18°; C6-S7-N10-C11 93°; S7-N10-C11-S12 153°; S12-C13-C14-C15 157°,4.69